Effects of one substituent (calculated, isolated molecules, 298.15 K, ±0.019 eV)

Bond dissociation enthalpy:

substituent	molecule	product	bond dissociation enthalpy (eV)
dimethylamino	CCCCN(C)C	[CH2]CCCN(C)C + [H]	4.390
acetyl	CCCCC(C)=O	[CH2]CCCC(C)=O + [H]	4.392
bromo	CCCCBr	[CH2]CCCBr + [H]	4.393
chloro	CCCCCl	[CH2]CCCCl + [H]	4.393
H	butane, CCCC	[CH2]CCC + [H]	4.393
isopropyl	CCCCC(C)C	[CH2]CCCC(C)C + [H]	4.394
methoxy	CCCCOC	[CH2]CCCOC + [H]	4.394
tert-butyl	CCCCC(C)(C)C	[CH2]CCCC(C)(C)C + [H]	4.395
mercapto	CCCCS	[CH2]CCCS + [H]	4.396
acetamido	CCCCNC(C)=O	[CH2]CCCNC(C)=O + [H]	4.396
cyano	CCCCC#N	[CH2]CCCC#N + [H]	4.396
cyclopropyl	CCCCC1CC1	[CH2]CCCC1CC1 + [H]	4.396
ethynyl	C#CCCCC	C#CCCC[CH2] + [H]	4.396
methylthio	CCCCSC	[CH2]CCCSC + [H]	4.397
vinyl	C=CCCCC	[CH2]CCCC=C + [H]	4.397
carboxy	CCCCC(=O)O	[CH2]CCCC(=O)O + [H]	4.398
methoxycarbonyl	CCCCC(=O)OC	[CH2]CCCC(=O)OC + [H]	4.398
fluoro	CCCCF	[CH2]CCCF + [H]	4.399
acetoxy	CCCCOC(C)=O	[CH2]CCCOC(C)=O + [H]	4.401
carbamoyl	CCCCC(N)=O	[CH2]CCCC(N)=O + [H]	4.401
trifluoromethyl	CCCCC(F)(F)F	[CH2]CCCC(F)(F)F + [H]	4.403
formyl	CCCCC=O	[CH2]CCCC=O + [H]	4.403
nitro	CCCC[N+](=O)[O-]	[CH2]CCC[N+](=O)[O-] + [H]	4.406
methylsulfonyl	CCCCS(C)(=O)=O	[CH2]CCCS(C)(=O)=O + [H]	4.412

Deprotonation enthalpy:

substituent	molecule	product	deprotonation enthalpy (eV)
nitro	O=[N+]([O-])CC(O)O	O=[N+]([O-])[CH-]C(O)O	14.814
formyl	O=CCC(O)O	O=C[CH-]C(O)O	15.101
acetyl	CC(=O)CC(O)O	CC(=O)[CH-]C(O)O	15.254
carboxy	O=C(O)CC(O)O	O=C(O)[CH-]C(O)O	15.503
methoxycarbonyl	COC(=O)CC(O)O	COC(=O)[CH-]C(O)O	15.536
methylsulfonyl	CS(=O)(=O)CC(O)O	CS(=O)(=O)[CH-]C(O)O	15.568
carbamoyl	NC(=O)CC(O)O	NC(=O)[CH-]C(O)O	15.668
cyano	N#CCC(O)O	N#C[CH-]C(O)O	15.741
methylsulfinyl	CS(=O)CC(O)O	CS(=O)[CH-]C(O)O	15.852

substituent	molecule	product	deprotonation enthalpy (eV)
nitro	CC(C[N+](=O)[O-])c1ccccc1	CC([CH-][N+](=O)[O-])c1ccccc1	15.297
formyl	CC(CC=O)c1ccccc1	CC([CH-]C=O)c1ccccc1	15.533
acetyl	CC(=O)CC(C)c1ccccc1	CC(=O)[CH-]C(C)c1ccccc1	15.687
carboxy	CC(CC(=O)O)c1ccccc1	CC([CH-]C(=O)O)c1ccccc1	15.776
methylsulfonyl	CC(CS(C)(=O)=O)c1ccccc1	CC([CH-]S(C)(=O)=O)c1ccccc1	15.840
methoxycarbonyl	COC(=O)CC(C)c1ccccc1	COC(=O)[CH-]C(C)c1ccccc1	15.931
cyano	CC(CC#N)c1ccccc1	CC([CH-]C#N)c1ccccc1	16.027
carbamoyl	CC(CC(N)=O)c1ccccc1	CC([CH-]C(N)=O)c1ccccc1	16.035